Deprotonation enthalpies of NCc1ccc(C(=O)O)cn1 (calculated, gas phase, 298.15 K, from a machine-learned potential, ±2 kJ/mol)

ion formed: atom, deprotonation enthalpy (kJ/mol)
- NCc1ccc(C(=O)[O-])cn1: O, 1399
- [NH-]Cc1ccc(C(=O)O)cn1: N, 1601